Bond dissociation enthalpies, calculated (gas phase, 298.15 K, machine-learned potential, ±0.5 kcal/mol)

COC(=O)CC(C)C=O

| bond | radicals formed | bond dissociation enthalpy (kcal/mol) |
| --- | --- | --- |
| C-H | [CH2]C(C=O)CC(=O)OC + hydrogen atom, [H] | 101.6 |
| C-O | methoxy radical, C[O] + CC(C=O)C[C]=O | 101.1 |
| C-H | [CH2]OC(=O)CC(C)C=O + hydrogen atom, [H] | 99.6 |
| C-H | COC(=O)[CH]C(C)C=O + hydrogen atom, [H] | 96.6 |
| C-C | CO[C]=O + [CH2]C(C)C=O | 94.8 |
| C-H | COC(=O)CC(C)[C]=O + hydrogen atom, [H] | 90.1 |
| C-H | COC(=O)C[C](C)C=O + hydrogen atom, [H] | 88.5 |
| C-O | methyl radical, [CH3] + CC(C=O)CC([O])=O | 88.4 |
| C-C | C[CH]CC(=O)OC + formyl radical, [CH]=O | 83.1 |
| C-C | COC(=O)C[CH]C=O + methyl radical, [CH3] | 81.1 |
| C-C | [CH2]C(=O)OC + C[CH]C=O | 76.0 |

COC(=O)CC(C)OC

| bond | radicals formed | bond dissociation enthalpy (kcal/mol) |
| --- | --- | --- |
| C-H | [CH2]C(CC(=O)OC)OC + hydrogen atom, [H] | 102.2 |
| C-O | methoxy radical, C[O] + COC(C)C[C]=O | 100.8 |
| C-H | [CH2]OC(=O)CC(C)OC + hydrogen atom, [H] | 99.5 |
| C-H | [CH2]OC(C)CC(=O)OC + hydrogen atom, [H] | 95.8 |
| C-C | CO[C]=O + [CH2]C(C)OC | 95.2 |
| C-H | CO[C](C)CC(=O)OC + hydrogen atom, [H] | 95.2 |
| C-H | COC(=O)[CH]C(C)OC + hydrogen atom, [H] | 95.2 |
| C-O | methyl radical, [CH3] + COC(C)CC([O])=O | 87.7 |
| C-C | CO[CH]CC(=O)OC + methyl radical, [CH3] | 87.1 |
| C-O | C[CH]CC(=O)OC + methoxy radical, C[O] | 86.6 |
| C-O | COC(=O)CC(C)[O] + methyl radical, [CH3] | 84.6 |
| C-C | [CH2]C(=O)OC + C[CH]OC | 82.2 |

COC(=O)CC(C)S

| bond | radicals formed | bond dissociation enthalpy (kcal/mol) |
| --- | --- | --- |
| C-H | [CH2]C(S)CC(=O)OC + hydrogen atom, [H] | 101.6 |
| C-O | methoxy radical, C[O] + CC(S)C[C]=O | 101.1 |
| C-H | [CH2]OC(=O)CC(C)S + hydrogen atom, [H] | 99.6 |
| C-H | COC(=O)C[C](C)S + hydrogen atom, [H] | 94.0 |
| C-H | COC(=O)[CH]C(C)S + hydrogen atom, [H] | 93.5 |
| C-C | CO[C]=O + [CH2]C(C)S | 93.5 |
| C-O | methyl radical, [CH3] + CC(S)CC([O])=O | 88.7 |
| S-H | COC(=O)CC(C)[S] + hydrogen atom, [H] | 88.5 |
| C-C | COC(=O)C[CH]S + methyl radical, [CH3] | 85.5 |
| C-C | [CH2]C(=O)OC + C[CH]S | 80.6 |
| C-S | C[CH]CC(=O)OC + sulfanyl radical, [SH] | 74.8 |

COC(C)CC#N

| bond | radicals formed | bond dissociation enthalpy (kcal/mol) |
| --- | --- | --- |
| C-C | [CH2]C(C)OC + [C]#N | 122.3 |
| C-H | [CH2]C(CC#N)OC + hydrogen atom, [H] | 102.5 |
| C-H | [CH2]OC(C)CC#N + hydrogen atom, [H] | 95.8 |
| C-H | CO[C](C)CC#N + hydrogen atom, [H] | 95.6 |
| C-H | COC(C)[CH]C#N + hydrogen atom, [H] | 93.7 |
| C-C | CO[CH]CC#N + methyl radical, [CH3] | 87.4 |
| C-O | methoxy radical, C[O] + C[CH]CC#N | 87.2 |
| C-O | methyl radical, [CH3] + CC([O])CC#N | 84.7 |
| C-C | C[CH]OC + [CH2]C#N | 79.4 |

COC(C)CC(=O)O

| bond | radicals formed | bond dissociation enthalpy (kcal/mol) |
| --- | --- | --- |
| C-O | COC(C)C[C]=O + hydroxyl radical, [OH] | 109.8 |
| O-H | COC(C)CC([O])=O + hydrogen atom, [H] | 109.6 |
| C-H | [CH2]C(CC(=O)O)OC + hydrogen atom, [H] | 102.3 |
| C-H | [CH2]OC(C)CC(=O)O + hydrogen atom, [H] | 95.9 |
| C-H | COC(C)[CH]C(=O)O + hydrogen atom, [H] | 95.8 |
| C-H | CO[C](C)CC(=O)O + hydrogen atom, [H] | 95.6 |
| C-C | [CH2]C(C)OC + O=[C]O | 94.2 |
| C-C | CO[CH]CC(=O)O + methyl radical, [CH3] | 86.9 |
| C-O | methoxy radical, C[O] + C[CH]CC(=O)O | 86.3 |
| C-O | methyl radical, [CH3] + CC([O])CC(=O)O | 84.5 |
| C-C | C[CH]OC + [CH2]C(=O)O | 82.1 |

COC(C)CC(C)(C)C

| bond | radicals formed | bond dissociation enthalpy (kcal/mol) |
| --- | --- | --- |
| C-H | [CH2]C(C)(C)CC(C)OC + hydrogen atom, [H] | 102.2 |
| C-H | [CH2]C(CC(C)(C)C)OC + hydrogen atom, [H] | 101.8 |
| C-H | COC(C)[CH]C(C)(C)C + hydrogen atom, [H] | 98.3 |
| C-H | [CH2]OC(C)CC(C)(C)C + hydrogen atom, [H] | 94.7 |
| C-H | CO[C](C)CC(C)(C)C + hydrogen atom, [H] | 94.2 |
| C-C | [CH2]C(C)OC + tert-butyl radical, C[C](C)C | 85.8 |
| C-C | COC(C)C[C](C)C + methyl radical, [CH3] | 85.3 |
| C-O | methoxy radical, C[O] + C[CH]CC(C)(C)C | 84.5 |
| C-C | CO[CH]CC(C)(C)C + methyl radical, [CH3] | 84.2 |
| C-C | C[CH]OC + [CH2]C(C)(C)C | 83.8 |
| C-O | methyl radical, [CH3] + CC([O])CC(C)(C)C | 82.6 |

COC(C)CC(C)C

| bond | radicals formed | bond dissociation enthalpy (kcal/mol) |
| --- | --- | --- |
| C-H | [CH2]C(CC(C)C)OC + hydrogen atom, [H] | 101.9 |
| C-H | [CH2]C(C)CC(C)OC + hydrogen atom, [H] | 101.6 |
| C-H | COC(C)[CH]C(C)C + hydrogen atom, [H] | 100.1 |
| C-H | COC(C)C[C](C)C + hydrogen atom, [H] | 96.6 |
| C-H | [CH2]OC(C)CC(C)C + hydrogen atom, [H] | 95.8 |
| C-H | CO[C](C)CC(C)C + hydrogen atom, [H] | 94.7 |
| C-C | [CH2]C(C)OC + isopropyl radical, C[CH]C | 88.6 |
| C-C | C[CH]CC(C)OC + methyl radical, [CH3] | 88.2 |
| C-O | methoxy radical, C[O] + C[CH]CC(C)C | 85.9 |
| C-C | CO[CH]CC(C)C + methyl radical, [CH3] | 85.7 |
| C-C | C[CH]OC + [CH2]C(C)C | 85.1 |
| C-O | methyl radical, [CH3] + CC(C)CC(C)[O] | 83.8 |

COC(C)CC(F)(F)F

| bond | radicals formed | bond dissociation enthalpy (kcal/mol) |
| --- | --- | --- |
| C-F | COC(C)C[C](F)F + fluorine atom, [F] | 126.7 |
| C-H | [CH2]C(CC(F)(F)F)OC + hydrogen atom, [H] | 102.2 |
| C-H | COC(C)[CH]C(F)(F)F + hydrogen atom, [H] | 101.7 |
| C-C | [CH2]C(C)OC + F[C](F)F | 101.0 |
| C-H | [CH2]OC(C)CC(F)(F)F + hydrogen atom, [H] | 95.8 |
| C-H | CO[C](C)CC(F)(F)F + hydrogen atom, [H] | 94.2 |
| C-C | C[CH]OC + [CH2]C(F)(F)F | 87.3 |
| C-C | CO[CH]CC(F)(F)F + methyl radical, [CH3] | 85.2 |
| C-O | methoxy radical, C[O] + C[CH]CC(F)(F)F | 84.8 |
| C-O | methyl radical, [CH3] + CC([O])CC(F)(F)F | 84.4 |